Geometry, calculated (gas phase, Å, at the energy minimum)

**Cc1cc(CO)cs1, C6H8OS**

Rotational constants (GHz): 3.406, 1.135, 0.897

16
Cc1cc(CO)cs1 C6H8OS
C -1.1086 1.1628 -2.3574
C -0.3487 0.3608 -1.3514
C -0.5619 0.2723 -0.0072
C 0.3568 -0.5949 0.6600
C 0.3477 -0.8494 2.1342
O 0.5060 0.3443 2.8914
C 1.2568 -1.1430 -0.2080
S 0.9888 -0.6228 -1.8192
H -0.4633 1.8751 -2.8702
H -1.8982 1.7189 -1.8567
H -1.5676 0.5252 -3.1120
H -1.3473 0.8124 0.5018
H 1.1233 -1.5781 2.3847
H -0.6109 -1.2606 2.4468
H 1.2713 0.8067 2.5436
H 2.0557 -1.8296 0.0193

**C#CN1CCO[C@H](C=O)C1, C7H9NO2**

Rotational constants (GHz): 2.207, 0.966, 0.695

19
C#CN1CCO[C@H](C=O)C1 C7H9NO2
C -1.6885 -2.2507 2.1501
C -1.1030 -1.6128 1.3099
N -0.4562 -0.9096 0.3541
C 0.9774 -1.1909 0.2553
C 1.5205 -0.5148 -0.9847
O 1.2688 0.8818 -0.9547
C -0.1188 1.1362 -0.8779
C -0.2891 2.6376 -0.9132
O -1.2974 3.1928 -0.5575
C -0.7298 0.5276 0.3691
H -2.2223 -2.8204 2.8675
H 1.1141 -2.2685 0.1873
H 1.5064 -0.8225 1.1423
H 2.5993 -0.6336 -1.0453
H 1.0570 -0.9507 -1.8760
H -0.6220 0.7149 -1.7603
H 0.5832 3.1908 -1.2996
H -0.2954 1.0019 1.2577
H -1.8041 0.6909 0.3758

**CC(C)/C=N/OC(=O)CCO, C7H13NO3**

Rotational constants (GHz): 2.798, 0.388, 0.376

24
CC(C)/C=N/OC(=O)CCO C7H13NO3
C -0.7290 -2.5083 2.2294
C -1.3834 -1.5492 1.2369
C -2.8483 -1.3080 1.5952
C -0.6453 -0.2513 1.2303
N -0.0846 0.1545 0.1627
O 0.5454 1.4024 0.4193
C 1.2203 1.9068 -0.6506
O 1.7754 2.9619 -0.4935
C 1.2347 1.1199 -1.9319
C 2.0115 1.8621 -3.0056
O 3.3715 2.0302 -2.6638
H 0.3088 -2.7043 1.9663
H -1.2656 -3.4558 2.2443
H -0.7537 -2.0938 3.2382
H -1.3189 -1.9672 0.2316
H -2.9325 -0.8568 2.5851
H -3.3288 -0.6460 0.8770
H -3.3915 -2.2517 1.6108
H -0.5901 0.3398 2.1433
H 1.6815 0.1453 -1.7362
H 0.2076 0.9296 -2.2437
H 1.5380 2.8263 -3.2056
H 1.9932 1.2796 -3.9242
H 3.3841 2.6341 -1.9153

**CCCC(=O)N(C)CC(=O)OC, C8H15NO3**

Rotational constants (GHz): 1.861, 0.463, 0.423

27
CCCC(=O)N(C)CC(=O)OC C8H15NO3
C 1.6839 0.6763 -3.3914
C 0.2040 0.5190 -3.0737
C -0.1669 1.1086 -1.7215
C 0.3558 0.2780 -0.5668
O 0.8402 -0.8300 -0.7311
N 0.2689 0.8232 0.6896
C -0.5996 1.9435 1.0023
C 0.5750 -0.0770 1.7705
C -0.5423 -1.0753 2.0056
O -1.6353 -1.0157 1.5068
O -0.1544 -2.0255 2.8628
C -1.1464 -3.0243 3.1297
H 1.9693 1.7295 -3.3998
H 1.9210 0.2605 -4.3697
H 2.2919 0.1612 -2.6504
H -0.3925 1.0167 -3.8400
H -0.0661 -0.5359 -3.0844
H -1.2530 1.1693 -1.6100
H 0.2107 2.1304 -1.6420
H -1.6325 1.6226 1.1490
H -0.2441 2.4149 1.9167
H -0.5640 2.6843 0.2114
H 1.4829 -0.6306 1.5497
H 0.7309 0.4925 2.6866
H -1.4334 -3.5192 2.2062
H -0.6786 -3.7239 3.8120
H -2.0254 -2.5731 3.5820